## Electron affinities of radicals, calculated (isolated molecules, 298.15 K, machine-learned potential, ±0.03 eV)

radical: anion; electron affinity (eV)
- COC[C]1CC1=O: COC[C-]1CC1=O; 2.162
- [CH2]S(=O)(=O)C1CC(Br)CO1: [CH2-]S(=O)(=O)C1CC(Br)CO1; 2.547
- CS(=O)(=O)[C]1CC(Br)CO1: CS(=O)(=O)[C-]1CC(Br)CO1; 1.917
- CC[CH]C(=O)Nc1nccnc1CC(O)(S)[Si](C)(C)C: CC[CH-]C(=O)Nc1nccnc1CC(O)(S)[Si](C)(C)C; 2.273
- CCCC(=O)[N]c1nccnc1CC(O)(S)[Si](C)(C)C: CCCC(=O)[N-]c1nccnc1CC(O)(S)[Si](C)(C)C; 3.314
- CCCC(=O)Nc1nccnc1CC([O])(S)[Si](C)(C)C: CCCC(=O)Nc1nccnc1CC([O-])(S)[Si](C)(C)C; 3.259
- CCCC(=O)Nc1nccnc1CC(O)([S])[Si](C)(C)C: CCCC(=O)Nc1nccnc1CC(O)([S-])[Si](C)(C)C; 2.919